## Reaction enthalpies from bond strengths, calculated (isolated molecules, 298.15 K, bond dissociation enthalpies in kJ/mol, ±2 kJ/mol)

CC#CC(O)(O)Cc1ccc(C(F)(F)F)cc1 + water, O → OCc1ccc(C(F)(F)F)cc1 + CC#CC(O)O; broken C-C in CC#CC(O)(O)Cc1ccc(C(F)(F)F)cc1 290, O-H in water, O 496; formed C-O in OCc1ccc(C(F)(F)F)cc1 338, C-H in CC#CC(O)O 365; ΔH 786 - 703 = 83 kJ/mol

CC#CCC(O)(O)C(F)F + chlorine, ClCl → hydrogen chloride, Cl + CC#CC(Cl)C(O)(O)C(F)F; broken H-C in CC#CCC(O)(O)C(F)F 380, Cl-Cl in chlorine, ClCl 242; formed H-Cl in hydrogen chloride, Cl 431, C-Cl in CC#CC(Cl)C(O)(O)C(F)F 297; ΔH 622 - 728 = -106 kJ/mol

CC(=O)C(C)(O)O + hydrogen chloride, Cl → CC(O)(O)C(=O)CCl + hydrogen, [H][H]; broken C-H in CC(=O)C(C)(O)O 402, Cl-H in hydrogen chloride, Cl 431; formed C-Cl in CC(O)(O)C(=O)CCl 310, H-H in hydrogen, [H][H] 435; ΔH 833 - 745 = 88 kJ/mol

CC(=O)C(O)(O)CBr + hydrogen chloride, Cl → CC(=O)C(O)(O)C(Cl)Br + hydrogen, [H][H]; broken C-H in CC(=O)C(O)(O)CBr 419, Cl-H in hydrogen chloride, Cl 431; formed C-Cl in CC(=O)C(O)(O)C(Cl)Br 333, H-H in hydrogen, [H][H] 435; ΔH 850 - 768 = 82 kJ/mol